Computed vibrations (isolated molecules, harmonic)

C1CS[C@@H]2[C@@H](C1)CC[C@H]1CCC[C@H]12, C12H20S:

Frequencies (harmonic, cm-1): 74, 90, 95, 154, 219, 240, 273, 317, 343, 347, 363, 406, 435, 447, 516, 580, 619, 658, 701, 771, 801, 828, 852, 865, 871, 893, 908, 911, 930, 964, 971, 1002, 1021, 1034, 1062, 1066, 1069, 1086, 1110, 1130, 1137, 1152, 1185, 1200, 1203, 1224, 1242, 1249, 1262, 1270, 1292, 1303, 1306, 1319, 1327, 1328, 1340, 1358, 1374, 1378, 1384, 1386, 1396, 1397, 1404, 1470, 1483, 1488, 1494, 1494, 1497, 1504, 1523, 2993, 2999, 3007, 3013, 3020, 3026, 3028, 3034, 3037, 3050, 3052, 3058, 3063, 3064, 3070, 3078, 3088, 3103, 3105, 3116
Zero-point energy: 791.9 kJ/mol
Entropy at 298.15 K (vibrations below 60 cm^-1 counted as 60): 440.3 J/(mol K)
Rotational constants (GHz): 1.145, 0.599, 0.449

C1CS[C@@H]2[C@@H](C1)CC[C@@H]1CCSC[C@@H]12, C12H20S2:

Frequencies (harmonic, cm-1): 73, 91, 135, 149, 177, 228, 257, 271, 306, 321, 344, 350, 370, 390, 403, 448, 512, 526, 599, 630, 695, 703, 762, 778, 806, 824, 828, 869, 883, 916, 928, 932, 947, 976, 981, 1016, 1032, 1056, 1065, 1096, 1101, 1112, 1122, 1138, 1146, 1160, 1174, 1214, 1224, 1239, 1253, 1264, 1274, 1278, 1303, 1321, 1322, 1324, 1331, 1344, 1369, 1376, 1381, 1389, 1390, 1397, 1402, 1415, 1469, 1470, 1478, 1483, 1484, 1489, 1497, 1505, 2991, 2999, 3003, 3006, 3021, 3024, 3029, 3030, 3032, 3034, 3049, 3059, 3060, 3066, 3073, 3077, 3080, 3105, 3108, 3115
Zero-point energy: 797.1 kJ/mol
Entropy at 298.15 K (vibrations below 60 cm^-1 counted as 60): 461.5 J/(mol K)
Rotational constants (GHz): 1.040, 0.377, 0.307

C1CS[C@@H]2[C@@H](C1)CC[C@H]1CCSC[C@@H]12, C12H20S2:

Frequencies (harmonic, cm-1): 54, 77, 128, 146, 191, 195, 258, 287, 303, 304, 339, 343, 374, 385, 395, 437, 502, 511, 572, 645, 689, 699, 715, 781, 789, 815, 836, 866, 893, 898, 924, 933, 954, 992, 1021, 1038, 1046, 1074, 1080, 1086, 1102, 1116, 1129, 1133, 1160, 1170, 1182, 1217, 1227, 1236, 1251, 1271, 1272, 1280, 1308, 1312, 1322, 1327, 1335, 1343, 1356, 1370, 1378, 1380, 1387, 1395, 1404, 1410, 1461, 1468, 1472, 1480, 1484, 1491, 1496, 1509, 2991, 3000, 3005, 3012, 3013, 3018, 3025, 3029, 3032, 3033, 3035, 3040, 3061, 3064, 3068, 3079, 3082, 3104, 3107, 3108
Zero-point energy: 796.2 kJ/mol
Entropy at 298.15 K (vibrations below 60 cm^-1 counted as 60): 466.9 J/(mol K)
Rotational constants (GHz): 0.999, 0.380, 0.296

C1CS[C@@H]2[C@H](C1)CO[C@@H]1OCC[C@H]12, C10H16O2S:

Frequencies (harmonic, cm-1): 78, 96, 132, 149, 196, 256, 298, 312, 332, 368, 386, 430, 487, 515, 548, 595, 666, 678, 707, 804, 818, 846, 871, 902, 924, 939, 952, 966, 975, 1020, 1040, 1064, 1087, 1102, 1117, 1139, 1153, 1163, 1169, 1198, 1206, 1223, 1232, 1245, 1265, 1280, 1296, 1305, 1313, 1328, 1336, 1364, 1372, 1384, 1393, 1400, 1405, 1426, 1437, 1474, 1486, 1502, 1504, 1505, 1536, 2885, 2991, 3022, 3028, 3035, 3036, 3040, 3049, 3055, 3060, 3072, 3085, 3102, 3106, 3110, 3132
Zero-point energy: 666.9 kJ/mol
Entropy at 298.15 K (vibrations below 60 cm^-1 counted as 60): 430.7 J/(mol K)
Rotational constants (GHz): 1.144, 0.607, 0.469

C1CS[C@@H]2C[C@@H](OC[C@@H]3CCC[C@H]4NCS[C@H]34)C[C@H]2C1, C16H27NOS2:

Frequencies (harmonic, cm-1): 10, 21, 29, 65, 90, 109, 120, 154, 161, 218, 230, 256, 259, 294, 301, 313, 323, 348, 375, 391, 405, 436, 449, 466, 485, 504, 511, 548, 556, 649, 683, 691, 720, 778, 791, 801, 839, 850, 858, 874, 876, 889, 892, 898, 924, 939, 946, 967, 975, 977, 1016, 1026, 1049, 1053, 1063, 1079, 1086, 1091, 1094, 1101, 1113, 1122, 1141, 1146, 1151, 1165, 1192, 1197, 1208, 1217, 1228, 1245, 1258, 1267, 1268, 1277, 1288, 1295, 1297, 1310, 1313, 1323, 1327, 1341, 1346, 1351, 1360, 1370, 1374, 1375, 1382, 1385, 1389, 1408, 1411, 1417, 1442, 1469, 1480, 1481, 1484, 1485, 1489, 1494, 1496, 1504, 1505, 1514, 2979, 2998, 3002, 3008, 3008, 3013, 3017, 3019, 3025, 3028, 3030, 3036, 3040, 3048, 3053, 3066, 3066, 3078, 3079, 3080, 3090, 3101, 3103, 3107, 3120, 3149, 3484
Zero-point energy: 1099.6 kJ/mol
Entropy at 298.15 K (vibrations below 60 cm^-1 counted as 60): 581.1 J/(mol K)
Rotational constants (GHz): 0.567, 0.138, 0.136

C1CS[C@@H]2C[C@@H]3SCC[C@@H]3[C@H]2C1, C10H16S2:

Frequencies (harmonic, cm-1): 46, 96, 142, 186, 217, 280, 311, 314, 374, 389, 413, 426, 495, 538, 545, 666, 690, 708, 714, 813, 834, 869, 881, 889, 923, 932, 955, 967, 994, 1015, 1048, 1064, 1076, 1082, 1107, 1125, 1137, 1155, 1184, 1195, 1212, 1227, 1241, 1272, 1282, 1295, 1304, 1312, 1323, 1323, 1336, 1352, 1364, 1369, 1383, 1410, 1469, 1482, 1484, 1492, 1495, 1502, 2991, 3002, 3012, 3030, 3035, 3038, 3050, 3050, 3053, 3063, 3079, 3088, 3095, 3107, 3117, 3126
Zero-point energy: 644.0 kJ/mol
Entropy at 298.15 K (vibrations below 60 cm^-1 counted as 60): 426.4 J/(mol K)
Rotational constants (GHz): 1.510, 0.481, 0.402